Computed reaction enthalpies from bond strengths (gas phase, 298.15 K, bond dissociation enthalpies in kcal/mol, ±0.5 kcal/mol):

N#Cc1cc(C(=O)O)on1 + hydrogen sulfide (S) -> O=C(O)S + N#Cc1ccon1; broken C-C in N#Cc1cc(C(=O)O)on1 108.6, S-H in hydrogen sulfide (S) 90.9; formed C-S in O=C(O)S 78.1, C-H in N#Cc1ccon1 119.9; ΔH 199.5 - 198.0 = 1.5 kcal/mol